Calculated positions (Å), molecules relaxed and distorted. Atoms in the order of the SMILES, hydrogens last

# O=[N+]([O-])Cc1cccc(O[N+](=O)[O-])c1

Relaxed:
20
positions
O 2.494 0.373 2.477
N 1.345 0.158 2.823
O 0.742 0.746 3.707
C 0.588 -0.896 2.062
C -0.068 -0.262 0.873
C -1.348 0.277 0.982
C -1.947 0.894 -0.110
C -1.273 0.971 -1.322
C 0.001 0.437 -1.412
O 0.704 0.584 -2.606
N 0.630 -0.594 -3.452
O 0.001 -1.525 -3.035
O 1.234 -0.445 -4.469
C 0.619 -0.175 -0.334
H -0.138 -1.303 2.759
H 1.324 -1.640 1.776
H -1.871 0.220 1.928
H -2.939 1.312 -0.018
H -1.716 1.440 -2.189
H 1.619 -0.571 -0.439

0.491 eV higher:
20
positions
O 2.482 0.384 2.477
N 1.342 0.154 2.827
O 0.707 0.769 3.702
C 0.594 -0.890 2.064
C -0.072 -0.222 0.852
C -1.291 0.262 0.980
C -1.953 0.927 -0.089
C -1.269 0.996 -1.296
C -0.036 0.472 -1.431
O 0.731 0.576 -2.586
N 0.611 -0.608 -3.437
O -0.014 -1.554 -3.026
O 1.243 -0.448 -4.450
C 0.656 -0.146 -0.334
H -0.158 -1.282 2.728
H 1.309 -1.645 1.771
H -1.857 0.206 1.891
H -2.959 1.312 -0.053
H -1.702 1.439 -2.205
H 1.597 -0.549 -0.428

# O=C(O)CO/C=C\c1ccc(F)cc1

Relaxed:
23
positions
O 2.630 1.126 2.231
C 2.948 -0.027 2.289
O 4.018 -0.483 2.968
C 2.216 -1.184 1.641
O 1.159 -0.761 0.826
C 0.066 -0.302 1.502
C -1.043 0.138 0.901
C -1.347 0.258 -0.524
C -0.441 -0.055 -1.548
C -0.799 0.080 -2.882
C -2.069 0.532 -3.194
F -2.416 0.662 -4.487
C -2.992 0.856 -2.218
C -2.620 0.715 -0.888
H 4.442 0.287 3.367
H 1.877 -1.863 2.428
H 2.917 -1.727 1.011
H 0.144 -0.318 2.581
H -1.824 0.453 1.579
H 0.547 -0.404 -1.297
H -0.109 -0.158 -3.677
H -3.973 1.208 -2.500
H -3.331 0.965 -0.112

0.288 eV higher:
23
positions
O 2.630 1.126 2.231
C 2.948 -0.027 2.289
O 4.018 -0.483 2.968
C 2.216 -1.184 1.641
O 1.159 -0.761 0.826
C 0.073 -0.304 1.588
C -1.043 0.138 0.901
C -1.347 0.258 -0.524
C -0.441 -0.055 -1.548
C -0.799 0.080 -2.882
C -2.069 0.532 -3.194
F -2.416 0.662 -4.487
C -2.992 0.856 -2.218
C -2.620 0.715 -0.888
H 4.442 0.287 3.367
H 1.877 -1.863 2.428
H 2.917 -1.727 1.011
H 0.144 -0.318 2.581
H -1.824 0.453 1.579
H 0.547 -0.404 -1.297
H -0.109 -0.158 -3.677
H -3.973 1.208 -2.500
H -3.331 0.965 -0.112

# N#C[C@](N)(CCC(=O)O)C(=O)O

Relaxed:
20
positions
N -1.239 2.248 -2.534
C -0.941 1.618 -1.610
C -0.508 0.827 -0.430
N 0.605 1.413 0.280
C -0.149 -0.590 -0.907
C 0.401 -1.443 0.224
C 1.866 -1.199 0.468
O 2.646 -0.758 -0.336
O 2.235 -1.596 1.698
C -1.702 0.817 0.535
O -1.757 1.472 1.537
O -2.686 0.013 0.108
H 0.335 2.283 0.720
H 1.388 1.567 -0.340
H 0.603 -0.502 -1.690
H -1.035 -1.045 -1.341
H -0.138 -1.296 1.160
H 0.305 -2.500 -0.031
H 3.186 -1.441 1.761
H -3.416 0.111 0.732

6.210 eV higher:
20
positions
N -1.301 2.189 -2.594
C -0.929 1.496 -1.688
C -0.716 0.925 -0.363
N 0.447 1.333 0.336
C -0.109 -0.671 -0.752
C 0.440 -1.515 0.255
C 1.815 -1.339 0.460
O 2.706 -0.589 -0.450
O 2.175 -1.724 1.636
C -1.858 0.921 0.703
O -1.751 1.600 1.681
O -2.609 0.091 0.218
H 0.170 2.243 0.736
H 1.509 1.472 -0.286
H 0.652 -0.621 -1.682
H -1.005 -1.185 -1.448
H -0.206 -1.297 1.066
H 0.269 -2.711 -0.002
H 3.090 -1.575 1.848
H -3.546 0.221 0.780

# CO/C(=C\c1ccc(C)cc1)C1CC1

Relaxed:
30
positions
C -0.038 0.977 3.277
O 0.131 0.783 1.882
C 0.627 -0.423 1.469
C 0.418 -0.835 0.206
C -0.333 -0.199 -0.876
C -0.886 1.089 -0.823
C -1.592 1.601 -1.902
C -1.781 0.863 -3.072
C -2.568 1.430 -4.220
C -1.225 -0.411 -3.131
C -0.513 -0.929 -2.057
C 1.429 -1.197 2.448
C 2.578 -2.047 1.999
C 2.847 -0.766 2.737
H -0.739 0.252 3.692
H 0.910 0.914 3.810
H -0.450 1.975 3.388
H 0.860 -1.790 -0.042
H -0.757 1.687 0.064
H -2.006 2.600 -1.834
H -2.183 2.404 -4.519
H -2.528 0.770 -5.085
H -3.616 1.562 -3.947
H -1.349 -1.007 -4.026
H -0.090 -1.923 -2.129
H 0.881 -1.573 3.303
H 2.809 -2.069 0.946
H 2.741 -2.976 2.523
H 3.198 -0.823 3.756
H 3.227 0.064 2.159

0.621 eV higher:
30
positions
C -0.038 0.977 3.277
O 0.131 0.783 1.882
C 0.627 -0.423 1.469
C 0.418 -0.835 0.206
C -0.333 -0.199 -0.876
C -0.886 1.089 -0.823
C -1.592 1.601 -1.902
C -1.781 0.863 -3.072
C -2.568 1.430 -4.220
C -1.225 -0.411 -3.131
C -0.513 -0.929 -2.057
C 1.429 -1.197 2.448
C 2.578 -2.047 1.999
C 2.889 -0.773 2.858
H -0.739 0.252 3.692
H 0.910 0.914 3.810
H -0.450 1.975 3.388
H 0.860 -1.790 -0.042
H -0.757 1.687 0.064
H -2.006 2.600 -1.834
H -2.183 2.404 -4.519
H -2.528 0.770 -5.085
H -3.616 1.562 -3.947
H -1.349 -1.007 -4.026
H -0.090 -1.923 -2.129
H 0.881 -1.573 3.303
H 2.809 -2.069 0.946
H 2.741 -2.976 2.523
H 3.198 -0.823 3.756
H 3.227 0.064 2.159

# C=C/C=C(/C(N)=O)C(=O)c1ccc(C#N)cc1

2.914 eV higher:
27
positions
C -0.516 -1.330 3.263
C -0.030 -0.642 2.220
C -0.311 0.771 2.058
C 0.094 1.582 1.059
C -0.266 3.042 1.202
N 0.443 3.903 0.437
O -1.161 3.392 1.948
C 0.916 1.122 -0.093
O 1.930 1.717 -0.423
C 0.466 -0.060 -0.889
C 1.407 -0.717 -1.683
C 0.815 -1.642 -2.279
C -0.305 -2.214 -2.460
C -0.700 -3.334 -3.265
N -1.016 -4.240 -3.912
C -1.255 -1.549 -1.685
C -0.865 -0.477 -0.894
H -1.134 -0.846 4.008
H -0.307 -2.381 3.389
H 0.591 -1.145 1.492
H -0.881 1.250 2.846
H 0.273 4.881 0.586
H 1.294 3.598 -0.003
H 2.429 -0.367 -1.678
H 1.753 -2.321 -3.069
H -2.285 -1.875 -1.702
H -1.595 0.038 -0.288

Relaxed:
27
positions
C -0.516 -1.330 3.263
C -0.030 -0.642 2.220
C -0.311 0.771 2.058
C 0.094 1.582 1.059
C -0.266 3.042 1.202
N 0.443 3.903 0.437
O -1.161 3.392 1.948
C 0.916 1.122 -0.093
O 1.930 1.717 -0.423
C 0.466 -0.060 -0.889
C 1.407 -0.717 -1.683
C 1.031 -1.798 -2.461
C -0.305 -2.214 -2.460
C -0.700 -3.334 -3.265
N -1.016 -4.240 -3.912
C -1.255 -1.549 -1.685
C -0.865 -0.477 -0.894
H -1.134 -0.846 4.008
H -0.307 -2.381 3.389
H 0.591 -1.145 1.492
H -0.881 1.250 2.846
H 0.273 4.881 0.586
H 1.294 3.598 -0.003
H 2.429 -0.367 -1.678
H 1.753 -2.321 -3.069
H -2.285 -1.875 -1.702
H -1.595 0.038 -0.288

# C=CCC(=O)/N=C/C(=O)OC

Relaxed:
20
positions
C 1.783 -3.108 2.370
C 1.653 -1.786 2.455
C 0.550 -1.026 1.796
C 1.052 0.113 0.941
O 2.163 0.576 0.989
N 0.038 0.671 0.119
C 0.275 0.717 -1.125
C -0.689 1.320 -2.098
O -0.437 1.370 -3.277
O -1.802 1.770 -1.532
C -2.733 2.350 -2.456
H 1.084 -3.706 1.800
H 2.589 -3.626 2.868
H 2.371 -1.204 3.018
H -0.113 -0.569 2.537
H -0.080 -1.676 1.187
H 1.189 0.339 -1.583
H -3.035 1.614 -3.195
H -3.579 2.662 -1.854
H -2.282 3.199 -2.961

7.381 eV higher:
20
positions
C 1.973 -3.154 2.229
C 1.596 -1.720 2.565
C 0.574 -1.107 1.772
C 1.032 0.143 0.856
O 2.154 0.690 0.895
N 0.193 0.611 0.116
C 0.497 0.745 -1.035
C -0.715 1.243 -2.151
O -0.558 1.425 -3.250
O -1.668 1.871 -1.542
C -2.720 2.530 -2.368
H 1.030 -3.606 1.884
H 2.598 -3.516 2.879
H 2.379 -1.225 3.046
H -0.291 -0.374 2.686
H -0.174 -1.663 1.177
H 1.164 0.197 -1.685
H -3.058 1.412 -3.141
H -3.631 2.721 -1.944
H -2.262 3.223 -3.277